## Computed isomers (gas phase, 298.15 K)

### C13H23BFNO4 (±0.013 eV)

| isomer | enthalpy above the lowest of these (eV) |
| --- | --- |
| COB(O)[C@@H]1CC[C@@]2(OC)C[C@@H](F)CC[C@@]12NC(C)=O | 0.222 |
| COB(O)[C@@H]1CC[C@]2(OC)C[C@@H](F)CC[C@@]12NC(C)=O | 0.344 |
| COB(O)[C@@H]1CC[C@@]2(OC)C[C@@H](F)CC[C@]12NC(C)=O | 0.191 |
| COB(O)[C@@H]1CC[C@@]2(OC)C[C@H](F)CC[C@@]12NC(C)=O | 0.000 |

### C13H21Cl2NO (±0.012 eV)

| isomer | enthalpy above the lowest of these (eV) |
| --- | --- |
| Cl[C@@H]1CCC[C@@H]2C[C@H](Cl)C[C@@H]3OCN[C@]23CC1 | 0.000 |
| Cl[C@@H]1CCC[C@@H]2C[C@@H](Cl)C[C@@H]3OCN[C@]23CC1 | 0.056 |
| Cl[C@@H]1CCC[C@@H]2C[C@@H](Cl)C[C@H]3OCN[C@@]23CC1 | 0.097 |
| Cl[C@@H]1CCC[C@@H]2C[C@@H](Cl)C[C@H]3OCN[C@]23CC1 | 0.428 |

### C12H16BrF3N2O3 (±0.04 eV)

| isomer | enthalpy above the lowest of these (eV) |
| --- | --- |
| CCO[C@@]1([C@H](CO)OC)C[C@@H](Br)c2c1cnn2C(F)(F)F | 0.495 |
| FC(F)(F)O[C@@H]1CC[C@@H](OCc2nnco2)CCC[C@H]1Br | 0.000 |